Calculated enthalpies of homolysis of C=CC=NB(O)O (isolated molecules, 298.15 K, machine-learned potential, ±1.8 kJ/mol)

bond	radicals formed	enthalpy of homolysis (kJ/mol)
C-C	[CH]=C + [CH]=NB(O)O	418
B-N	C=CC=[N] + O[B]O	444
B-O	C=CC=N[B]O + [OH]	540
C-H	[CH]=CC=NB(O)O + [H]	468
C-H	C=[C]C=NB(O)O + [H]	442
C-H	C=C[C]=NB(O)O + [H]	384
O-H	C=CC=NB([O])O + [H]	473